Computed enthalpies of isomers (gas phase, 298.15 K, ±0.013 eV):

C12H15NO4S:

| isomer | enthalpy above the lowest of these (eV) |
| --- | --- |
| O=C(Oc1ccno1)[C@@H]1CS[C@@H]2COCC[C@H]2C1 | 0.000 |
| O=C(Oc1ccno1)[C@@H]1CS[C@H]2COCC[C@@H]2C1 | 0.045 |
| O=C(Oc1ccno1)[C@@H]1CS[C@@H]2COCC[C@@H]2C1 | 0.094 |
| O=C(Oc1ccno1)[C@@H]1CS[C@H]2COCC[C@H]2C1 | 0.100 |

C8H11NO4:

| isomer | enthalpy above the lowest of these (eV) |
| --- | --- |
| CC(=O)CCC(=O)/C=C(\O)C(N)=O | 0.000 |
| CC(=O)CCC(=O)/C=C(/O)C(N)=O | 0.143 |

C16H17BrN4O2S:

| isomer | enthalpy above the lowest of these (eV) |
| --- | --- |
| CS[C@@H](Br)OCc1nnc2cccc([C@H](CO)c3cc[nH]c3)c2n1 | 0.000 |
| CS[C@@H](Br)OCc1nnc2cccc([C@@H](CO)c3cc[nH]c3)c2n1 | 0.010 |

C13H17NO2:

| isomer | enthalpy above the lowest of these (eV) |
| --- | --- |
| c1ccc(OC[C@@H]2CCC[C@H]3N[C@H]3O2)cc1 | 0.000 |
| c1ccc(OC[C@@H]2CCC[C@@H]3N[C@@H]3O2)cc1 | 0.041 |
| c1ccc(OC[C@@H]2CCC[C@@H]3N[C@H]3O2)cc1 | 0.750 |
| c1ccc(OC[C@@H]2CCC[C@H]3N[C@@H]3O2)cc1 | 0.828 |

C4H2F4O:

| isomer | enthalpy above the lowest of these (eV) |
| --- | --- |
| F[C@@H]1C=C1OC(F)(F)F | 0.000 |
| FC#CCOC(F)(F)F | 0.134 |

C4H9FO2Si:

| isomer | enthalpy above the lowest of these (eV) |
| --- | --- |
| O=C(O)C[C@@H](F)C[SiH3] | 0.000 |
| CC(=O)O[C@@H](F)C[SiH3] | 0.127 |
| O=C(C[SiH3])OCCF | 0.498 |
| O=C(CCF)OC[SiH3] | 0.727 |
| O=C(C[SiH3])[C@@H](O)CF | 0.834 |